**Conformers (calculated, gas phase, atoms numbered as in the SMILES, hydrogens last, from a machine-learned potential, ±0.4 kJ/mol)**

C[Si](C)(C)[C@@H]1CCCCN1COc1nsc2c1CCOC2:

conformer,shape,relative energy (kJ/mol)
1,C1-Si2-C5-C6 65°; C9-N10-C11-O12 -138°; N10-C11-O12-C13 73°; C11-O12-C13-N14 6°; Si2 on C5 equatorial; C11 on N10 equatorial,0.00
2,C1-Si2-C5-C6 -52°; C9-N10-C11-O12 -137°; N10-C11-O12-C13 -180°; C11-O12-C13-N14 0°; Si2 on C5 equatorial; C11 on N10 equatorial,5.22
3,C1-Si2-C5-C6 -174°; C9-N10-C11-O12 -70°; N10-C11-O12-C13 -82°; C11-O12-C13-N14 -14°; Si2 on C5 equatorial; C11 on N10 equatorial,6.22
4,C1-Si2-C5-C6 67°; C9-N10-C11-O12 72°; N10-C11-O12-C13 82°; C11-O12-C13-N14 18°; Si2 on C5 equatorial; C11 on N10 axial,11.62
5,C1-Si2-C5-C6 166°; C9-N10-C11-O12 88°; N10-C11-O12-C13 180°; C11-O12-C13-N14 -3°; Si2 on C5 equatorial; C11 on N10 axial,12.19

CC(=O)CC(=O)CN(C)C:

conformer,shape,relative energy (kJ/mol)
1,C1-C2-C4-C5 -144°; C2-C4-C5-O6 -140°; C4-C5-C7-N8 31°; C5-C7-N8-C9 -157°,0.00
2,C1-C2-C4-C5 92°; C2-C4-C5-O6 -87°; C4-C5-C7-N8 60°; C5-C7-N8-C9 70°,5.54
3,C1-C2-C4-C5 136°; C2-C4-C5-O6 108°; C4-C5-C7-N8 46°; C5-C7-N8-C9 -155°,5.85
4,C1-C2-C4-C5 75°; C2-C4-C5-O6 -7°; C4-C5-C7-N8 45°; C5-C7-N8-C9 -166°,7.73

Cl[C@@H]1Cc2cn[nH]c2[C@H]1OCc1ncc2ccccc2n1:

conformer,shape,relative energy (kJ/mol)
1,C8-C9-O10-C11 -57°; C9-O10-C11-C12 -56°; O10-C11-C12-N13 -72°; hydrogen bond N7-H···N21 2.26 Å,0.00
2,C8-C9-O10-C11 -57°; C9-O10-C11-C12 -59°; O10-C11-C12-N13 97°; hydrogen bond N7-H···N13 2.28 Å,1.73
3,C8-C9-O10-C11 -83°; C9-O10-C11-C12 115°; O10-C11-C12-N13 92°; hydrogen bond N7-H···N21 2.05 Å,5.41
4,C8-C9-O10-C11 43°; C9-O10-C11-C12 -115°; O10-C11-C12-N13 -145°; hydrogen bond N7-H···N21 2.19 Å,8.32

C=CC[C@@H]1NC(=O)[C@@H]1c1ccc(C)cc1:

conformer,shape,relative energy (kJ/mol)
1,C1-C2-C3-C4 113°; C2-C3-C4-N5 -67°; C6-C8-C9-C10 -2°,0.00
2,C1-C2-C3-C4 111°; C2-C3-C4-N5 -67°; C6-C8-C9-C10 177°,0.07
3,C1-C2-C3-C4 -115°; C2-C3-C4-N5 -178°; C6-C8-C9-C10 156°,2.46
4,C1-C2-C3-C4 111°; C2-C3-C4-N5 178°; C6-C8-C9-C10 -25°,2.88
5,C1-C2-C3-C4 -114°; C2-C3-C4-N5 -66°; C6-C8-C9-C10 175°,2.89

C#CC/C(CC)=N/O:

conformer,shape,relative energy (kJ/mol)
1,C2-C3-C4-C5 -54°; C3-C4-C5-C6 104°; C4-N7-O8-H17 -179°,0.00
2,C2-C3-C4-C5 62°; C3-C4-C5-C6 95°; C4-N7-O8-H17 -178°,0.19
3,C2-C3-C4-C5 -174°; C3-C4-C5-C6 94°; C4-N7-O8-H17 -178°,7.93

C#CC/C(CC)=N\O:

conformer,shape,relative energy (kJ/mol)
1,C2-C3-C4-C5 18°; C3-C4-C5-C6 68°; C4-N7-O8-H17 178°,0.00
2,C2-C3-C4-C5 -1°; C3-C4-C5-C6 -179°; C4-N7-O8-H17 180°,0.67
3,C2-C3-C4-C5 96°; C3-C4-C5-C6 -62°; C4-N7-O8-H17 -180°,4.67